Computed positions (Å), relaxed positions (Å), forces (meV/Å, ±9) and work on the way back, half of force times distance (meV), distorted molecules. Atoms in the order of the SMILES, hydrogens last

CC(=O)/C=C/[C@@H](C=O)c1ccc(Cl)cc1

C1: at (-2.836, -2.796, 1.211); relaxed (-2.779, -2.719, 1.256); force (2250, 3385, 936); work (216)
C2: at (-2.136, -1.354, 1.754); relaxed (-2.105, -1.472, 1.769); force (552, -6914, -6254); work (370)
O3: at (-2.439, -1.007, 2.786); relaxed (-2.452, -0.948, 2.810); force (-2038, 3435, 6908); work (197)
C4: at (-1.008, -0.858, 1.003); relaxed (-1.002, -0.871, 0.985); force (137, 2673, 1689); work (-32)
C5: at (-0.543, -1.282, -0.113); relaxed (-0.557, -1.366, -0.172); force (-630, -5400, -5081); work (381)
C6: at (0.598, -0.815, -1.000); relaxed (0.566, -0.787, -0.985); force (-3784, 2987, -169); work (101)
C7: at (0.239, -0.785, -2.509); relaxed (0.210, -0.749, -2.463); force (-2888, -536, -311); work (25)
O8: at (-0.843, -1.180, -2.980); relaxed (-0.835, -1.131, -2.924); force (2580, 793, 1091); work (60)
C9: at (1.007, 0.566, -0.568); relaxed (1.036, 0.578, -0.545); force (1448, -399, -259); work (16)
C10: at (2.200, 0.768, 0.097); relaxed (2.249, 0.738, 0.119); force (1870, -2786, 529); work (93)
C11: at (2.644, 2.025, 0.518); relaxed (2.673, 1.993, 0.540); force (3364, -4003, 1688); work (131)
C12: at (1.892, 3.049, 0.282); relaxed (1.871, 3.096, 0.283); force (-3893, 3521, -1523); work (123)
Cl13: at (2.446, 4.590, 0.778); relaxed (2.392, 4.663, 0.797); force (-75, 731, 158); work (30)
C14: at (0.623, 2.924, -0.395); relaxed (0.658, 2.963, -0.380); force (2669, -1054, 761); work (32)
C15: at (0.257, 1.682, -0.855); relaxed (0.246, 1.702, -0.789); force (-1755, 857, 91); work (21)
H16: at (-2.113, -3.557, 1.157); relaxed (-2.061, -3.534, 1.176); force (993, -850, -130); work (15)
H17: at (-3.564, -3.029, 1.904); relaxed (-3.570, -2.996, 1.946); force (-1522, -390, 1403); work (28)
H18: at (-3.228, -2.578, 0.286); relaxed (-3.199, -2.549, 0.265); force (-1050, 74, -2207); work (9)
H19: at (-0.556, 0.014, 1.431); relaxed (-0.575, 0.024, 1.421); force (198, 513, 421); work (-1)
H20: at (-1.096, -2.291, -0.594); relaxed (-1.014, -2.253, -0.593); force (1460, 2774, 1237); work (113)
H21: at (1.401, -1.406, -0.964); relaxed (1.424, -1.469, -0.925); force (3150, -2609, 555); work (129)
H22: at (0.982, -0.298, -3.162); relaxed (1.001, -0.332, -3.112); force (80, -203, 120); work (7)
H23: at (2.883, -0.172, 0.313); relaxed (2.869, -0.125, 0.319); force (-1477, 2050, -395); work (57)
H24: at (3.582, 2.107, 1.127); relaxed (3.612, 2.118, 1.060); force (-983, -44, -904); work (15)
H25: at (0.050, 3.770, -0.554); relaxed (0.048, 3.834, -0.566); force (-1047, 1479, -309); work (50)
H26: at (-0.729, 1.593, -1.322); relaxed (-0.705, 1.593, -1.293); force (392, -86, -47); work (4)

Sum of the work: 2191 meV. Energy above the relaxed shape: 2274 meV

C#CC(O)(O)CCC

C1: at (2.238, -0.449, 1.792); relaxed (2.288, -0.515, 1.901); force (4901, 1969, 5636); work (365)
C2: at (1.475, -0.796, 0.989); relaxed (1.506, -0.850, 1.049); force (-484, -838, -1577); work (-32)
C3: at (0.654, -1.200, -0.056); relaxed (0.563, -1.236, -0.018); force (-5104, -751, 1228); work (269)
O4: at (0.147, -2.462, 0.320); relaxed (0.186, -2.563, 0.270); force (-2672, -3189, -2136); work (162)
O5: at (1.180, -1.301, -1.266); relaxed (1.179, -1.160, -1.281); force (-1133, 2263, -2811); work (181)
C6: at (-0.640, -0.308, 0.049); relaxed (-0.650, -0.317, -0.067); force (1547, 1838, -5100); work (280)
C7: at (-0.300, 1.343, -0.447); relaxed (-0.329, 1.137, -0.372); force (-3510, -6736, -3347); work (619)
C8: at (-1.597, 1.959, -0.580); relaxed (-1.586, 1.996, -0.395); force (-215, 4643, 6618); work (697)
H9: at (2.964, -0.198, 2.640); relaxed (2.976, -0.232, 2.659); force (-1679, -451, -1984); work (-21)
H10: at (-0.577, -2.811, -0.449); relaxed (-0.458, -2.815, -0.399); force (3107, 1797, 3054); work (258)
H11: at (1.973, -1.769, -1.291); relaxed (1.987, -1.678, -1.236); force (1893, -1153, 373); work (-29)
H12: at (-1.259, -0.500, 0.871); relaxed (-1.164, -0.406, 0.891); force (65, 333, 2031); work (39)
H13: at (-1.300, -0.691, -0.737); relaxed (-1.314, -0.718, -0.839); force (162, -15, -489); work (24)
H14: at (0.199, 1.185, -1.390); relaxed (0.182, 1.193, -1.333); force (364, 148, -201); work (-8)
H15: at (0.305, 1.431, 0.287); relaxed (0.365, 1.517, 0.378); force (4004, 2566, 4795); work (449)
H16: at (-1.438, 3.095, -0.582); relaxed (-1.348, 3.032, -0.632); force (-782, -1381, -1077); work (35)
H17: at (-2.259, 1.518, -1.215); relaxed (-2.291, 1.636, -1.145); force (-1574, -718, -2031); work (-88)
H18: at (-2.132, 1.943, 0.570); relaxed (-2.089, 1.980, 0.571); force (1110, -323, -2982); work (16)

Sum of the work: 3215 meV. Energy above the relaxed shape: 3545 meV

C[Si](C)(C)CC(=O)OC(=O)CC(=O)O

C1: at (1.348, 3.002, 1.373); relaxed (1.345, 3.073, 1.372); force (126, 1982, 828); work (70)
Si2: at (0.787, 1.498, 0.499); relaxed (0.836, 1.508, 0.496); force (1890, -428, 199); work (44)
C3: at (2.102, 1.057, -0.774); relaxed (2.049, 1.045, -0.836); force (-3454, -857, -3001); work (190)
C4: at (-0.886, 1.762, -0.186); relaxed (-0.877, 1.695, -0.215); force (948, -2150, -3181); work (122)
C5: at (0.857, 0.124, 1.848); relaxed (0.829, 0.135, 1.814); force (-48, 139, -1970); work (35)
C6: at (0.726, -1.173, 1.156); relaxed (0.753, -1.215, 1.208); force (2078, -1958, 1180); work (100)
O7: at (1.628, -1.953, 0.952); relaxed (1.655, -1.949, 0.951); force (-423, 964, -348); work (-4)
O8: at (-0.555, -1.491, 0.883); relaxed (-0.575, -1.487, 0.846); force (-2329, 1200, -1133); work (47)
C9: at (-0.958, -2.686, 0.362); relaxed (-0.918, -2.743, 0.412); force (3729, -3832, 3731); work (277)
O10: at (-0.471, -3.715, 0.886); relaxed (-0.471, -3.758, 0.845); force (-1989, 2534, -2222); work (-9)
C11: at (-2.034, -2.639, -0.616); relaxed (-2.008, -2.646, -0.622); force (1103, -649, -2496); work (24)
C12: at (-1.573, -1.957, -1.925); relaxed (-1.543, -1.943, -1.871); force (4254, 2257, 2095); work (136)
O13: at (-0.392, -1.478, -2.075); relaxed (-0.432, -1.539, -2.083); force (-4659, -2072, -80); work (157)
O14: at (-2.591, -1.801, -2.734); relaxed (-2.554, -1.823, -2.752); force (855, 546, -2369); work (31)
H15: at (2.383, 2.996, 1.789); relaxed (2.341, 2.977, 1.807); force (-834, -402, -14); work (21)
H16: at (0.611, 3.332, 2.162); relaxed (0.651, 3.321, 2.176); force (869, -401, -558); work (16)
H17: at (1.396, 3.861, 0.676); relaxed (1.365, 3.916, 0.680); force (-220, -347, 71); work (-6)
H18: at (1.772, 0.040, -1.303); relaxed (1.733, 0.132, -1.345); force (725, 2084, 981); work (61)
H19: at (3.037, 0.898, -0.371); relaxed (3.045, 0.873, -0.429); force (2057, -200, 896); work (-15)
H20: at (2.132, 1.852, -1.598); relaxed (2.119, 1.839, -1.581); force (105, -1068, 1109); work (16)
H21: at (-1.538, 1.866, 0.611); relaxed (-1.612, 1.900, 0.565); force (-1671, 613, 1216); work (44)
H22: at (-1.141, 0.786, -0.760); relaxed (-1.177, 0.789, -0.739); force (198, 1469, 965); work (9)
H23: at (-0.883, 2.547, -0.967); relaxed (-0.904, 2.522, -0.926); force (-255, -147, 797); work (21)
H24: at (1.833, 0.133, 2.314); relaxed (1.759, 0.198, 2.377); force (-57, 200, 280); work (17)
H25: at (0.019, 0.294, 2.476); relaxed (-0.017, 0.302, 2.481); force (-533, 82, 922); work (12)
H26: at (-2.277, -3.664, -0.962); relaxed (-2.350, -3.645, -0.880); force (-316, 547, 841); work (51)
H27: at (-2.816, -2.083, -0.172); relaxed (-2.854, -2.092, -0.215); force (-1274, 340, 65); work (21)
H28: at (-2.185, -1.416, -3.570); relaxed (-2.189, -1.386, -3.532); force (-872, -447, 1196); work (18)

Sum of the work: 1506 meV. Energy above the relaxed shape: 1544 meV

C#C[C@@H]1C(=O)N[C@H]1CC(=O)O

C1: at (-1.878, 2.354, -2.228); relaxed (-1.730, 2.575, -2.019); force (6627, -3935, 4235); work (498)
C2: at (-0.898, 1.858, -1.580); relaxed (-0.843, 1.970, -1.473); force (-2970, 2377, -2578); work (-86)
C3: at (0.295, 1.257, -0.944); relaxed (0.213, 1.216, -0.832); force (-1272, 1043, 4258); work (269)
C4: at (1.038, 0.284, -1.745); relaxed (1.078, 0.311, -1.760); force (5732, -4230, -5424); work (98)
O5: at (1.897, 0.334, -2.758); relaxed (1.756, 0.489, -2.730); force (-4382, 539, 4837); work (418)
N6: at (0.648, -0.905, -1.083); relaxed (0.757, -0.792, -1.019); force (-3789, 19697, 2080); work (973)
C7: at (-0.200, -0.010, -0.069); relaxed (-0.188, -0.116, -0.133); force (1458, -3927, -1409); work (262)
C8: at (0.152, -0.338, 1.412); relaxed (0.135, -0.231, 1.337); force (1803, 21499, -6376); work (1374)
C9: at (0.038, -1.416, 1.934); relaxed (0.031, -1.655, 1.807); force (-2737, -21637, -5918); work (2971)
O10: at (-0.101, -2.609, 1.062); relaxed (-0.176, -2.605, 1.096); force (875, 5652, 2988); work (29)
O11: at (-0.005, -1.743, 3.067); relaxed (0.208, -1.760, 3.135); force (400, 92, 10422); work (396)
H12: at (-2.527, 3.037, -2.556); relaxed (-2.505, 3.112, -2.507); force (-2352, 1885, -1285); work (13)
H13: at (0.908, 1.978, -0.155); relaxed (0.835, 1.852, -0.205); force (-1364, -1484, -2623); work (209)
H14: at (0.837, -1.707, -1.177); relaxed (0.894, -1.775, -1.190); force (3222, -14356, -1473); work (590)
H15: at (-1.199, -0.329, -0.305); relaxed (-1.223, -0.390, -0.331); force (-670, 482, 424); work (-12)
H16: at (1.236, 0.120, 1.628); relaxed (1.153, 0.112, 1.536); force (-1905, -946, -322); work (98)
H17: at (-0.540, 0.635, 1.959); relaxed (-0.536, 0.386, 1.936); force (1763, -2769, -761); work (357)
H18: at (0.205, -2.652, 3.324); relaxed (0.142, -2.699, 3.350); force (-438, 16, -1076); work (-1)

Sum of the work: 8456 meV. Energy above the relaxed shape: 8458 meV

CO[C@@](O)(CC(N)=O)N(C)C

C1: at (1.419, 1.654, -1.058); relaxed (1.508, 1.716, -1.059); force (7921, 1082, -1125); work (387)
O2: at (0.320, 1.284, -0.555); relaxed (0.259, 1.249, -0.562); force (-6499, -3399, 1751); work (252)
C3: at (0.423, 0.098, 0.242); relaxed (0.347, 0.086, 0.228); force (-3915, -339, -129); work (152)
O4: at (1.153, 0.258, 1.327); relaxed (1.202, 0.248, 1.307); force (3667, -1365, -86); work (98)
C5: at (-1.076, -0.107, 0.707); relaxed (-1.101, -0.132, 0.705); force (336, -1429, -921); work (15)
C6: at (-1.454, 0.985, 1.530); relaxed (-1.556, 1.040, 1.541); force (-3044, 3547, 1851); work (263)
N7: at (-2.665, 1.637, 1.146); relaxed (-2.708, 1.640, 1.164); force (3866, -233, 4689); work (-41)
O8: at (-0.874, 1.336, 2.561); relaxed (-0.928, 1.405, 2.526); force (-276, -150, -841); work (17)
N9: at (0.838, -0.970, -0.570); relaxed (0.889, -0.995, -0.565); force (3643, -1334, 1530); work (113)
C10: at (0.077, -1.188, -1.707); relaxed (0.128, -1.284, -1.766); force (2244, -6770, -881); work (408)
C11: at (1.202, -2.333, 0.133); relaxed (1.172, -2.211, 0.179); force (3435, 13901, 3423); work (875)
H12: at (1.295, 2.601, -1.461); relaxed (1.307, 2.690, -1.497); force (-110, 2030, -671); work (102)
H13: at (1.999, 1.088, -1.877); relaxed (1.907, 1.043, -1.816); force (-1335, -86, 1022); work (95)
H14: at (2.103, 1.710, -0.171); relaxed (2.230, 1.814, -0.251); force (622, 420, -1122); work (106)
H15: at (0.797, 0.792, 2.012); relaxed (0.705, 0.740, 1.983); force (-1361, 835, 724); work (30)
H16: at (-1.226, -0.993, 1.327); relaxed (-1.132, -1.023, 1.331); force (650, -184, -53); work (33)
H17: at (-1.801, -0.215, -0.088); relaxed (-1.748, -0.279, -0.157); force (269, 41, -554); work (25)
H18: at (-3.053, 1.463, 0.329); relaxed (-3.097, 1.463, 0.259); force (-1908, -971, -4374); work (195)
H19: at (-2.929, 2.475, 1.614); relaxed (-2.963, 2.488, 1.639); force (65, 257, 330); work (5)
H20: at (-0.735, -1.874, -1.427); relaxed (-0.803, -1.834, -1.563); force (-617, 273, -628); work (69)
H21: at (0.794, -1.905, -2.428); relaxed (0.737, -1.900, -2.425); force (-1878, 1745, 1484); work (60)
H22: at (-0.191, -0.429, -2.292); relaxed (-0.118, -0.360, -2.281); force (-1123, 3327, -1737); work (64)
H23: at (1.746, -2.041, 1.065); relaxed (1.791, -1.986, 1.039); force (112, -269, -1075); work (9)
H24: at (0.420, -2.625, 0.464); relaxed (0.260, -2.724, 0.518); force (-10100, -4198, 3847); work (1120)
H25: at (1.629, -2.962, -0.353); relaxed (1.710, -2.894, -0.476); force (5336, -6733, -6454); work (384)

Sum of the work: 4835 meV. Energy above the relaxed shape: 4476 meV